Calculated proton affinities (isolated molecules, 298.15 K, ±0.5 kcal/mol)

FC(F)(F)c1ccc(C2=NNCC2)cc1

ion formed,atom,proton affinity (kcal/mol)
FC(F)(F)c1ccc(C2=[NH+]NCC2)cc1,N,214.9
FC(F)(F)c1ccc(C2=N[NH2+]CC2)cc1,N,214.5

FC1=NNCC1

ion formed,atom,proton affinity (kcal/mol)
FC1=N[NH2+]CC1,N,209.2
FC1=[NH+]NCC1,N,205.1

FCC1=NNCC1

ion formed,atom,proton affinity (kcal/mol)
FCC1=[NH+]NCC1,N,213.4
FCC1=N[NH2+]CC1,N,212.0

Fc1ccc(C2=NNCC2)cc1

ion formed,atom,proton affinity (kcal/mol)
Fc1ccc(C2=[NH+]NCC2)cc1,N,219.3
Fc1ccc(C2=N[NH2+]CC2)cc1,N,218.3

N#CCC1=NNCC1

ion formed,atom,proton affinity (kcal/mol)
N#CCC1=[NH+]NCC1,N,209.3
N#CCC1=N[NH2+]CC1,N,208.8
[NH+]#CCC1=NNCC1,N,192.9

N#Cc1ccc(C2=NNCC2)cc1

ion formed,atom,proton affinity (kcal/mol)
N#Cc1ccc(C2=[NH+]NCC2)cc1,N,212.5
N#Cc1ccc(C2=N[NH2+]CC2)cc1,N,212.4

NCC1=NNCC1

ion formed,atom,proton affinity (kcal/mol)
NCC1=[NH+]NCC1,N,225.1
[NH3+]CC1=NNCC1,N,223.8
NCC1=N[NH2+]CC1,N,219.9

Nc1ccc(C2=NNCC2)cc1

ion formed,atom,proton affinity (kcal/mol)
Nc1ccc(C2=[NH+]NCC2)cc1,N,230.0
Nc1ccc(C2=N[NH2+]CC2)cc1,N,226.5
[NH3+]c1ccc(C2=NNCC2)cc1,N,212.8